Distorted molecules, computed positions (Å) and forces (eV/Å, ±0.009). Atoms in the order of the SMILES, hydrogens last

# CC(=O)N[C@@H]1NC(=O)[C@H]1c1ccccc1

Energy above the relaxed shape: 1.712 eV

{"atoms": ["C", "C", "O", "N", "C", "N", "C", "O", "C", "C", "C", "C", "C", "C", "C", "H", "H", "H", "H", "H", "H", "H", "H", "H", "H", "H", "H"],
 "positions": [[-1.361, -1.084, -3.907], [-0.52, -0.982, -2.635], [0.638, -0.611, -2.608], [-1.142, -1.366, -1.477], [-0.467, -1.276, -0.182], [-1.117, -2.196, 0.774], [-1.288, -1.285, 1.673], [-1.536, -1.297, 2.811], [-0.885, -0.165, 0.761], [0.243, 0.742, 1.183], [1.287, 1.191, 0.166], [2.343, 1.96, 0.724], [2.284, 2.458, 2.012], [1.365, 2.102, 2.889], [0.364, 1.234, 2.52], [-1.381, -0.078, -4.336], [-2.394, -1.372, -3.705], [-0.801, -1.72, -4.726], [-2.171, -1.57, -1.495], [0.573, -1.489, -0.392], [-0.981, -3.2, 0.834], [-1.675, 0.414, 0.413], [1.229, 0.703, -0.783], [2.957, 2.272, -0.017], [3.173, 3.139, 2.262], [1.386, 2.339, 3.917], [-0.435, 0.87, 3.233]],
 "forces": [[1.356, -0.189, -1.143], [-0.377, -0.515, 0.192], [0.22, 0.149, -0.397], [-1.523, -0.128, -0.212], [-1.597, -1.497, -1.703], [1.186, -3.237, -3.511], [0.323, 2.76, 0.641], [-1.235, -0.439, 3.911], [2.589, 0.832, 0.163], [2.388, 1.702, -0.506], [-1.856, -1.175, 4.923], [-3.979, -1.475, -0.892], [4.711, 2.214, -1.469], [-1.835, -1.211, 1.641], [-2.498, -1.933, -1.413], [-0.033, -0.094, 0.078], [0.296, -0.345, -0.246], [-1.301, 0.938, 1.868], [1.729, 0.336, 0.162], [0.244, 0.369, 0.405], [-0.159, 0.323, 0.3], [-1.56, 0.819, -0.78], [0.376, 0.316, -0.721], [2.644, 1.157, -1.468], [-1.574, -0.987, 0.029], [0.258, 0.732, 0.846], [1.208, 0.58, -0.697]]}

# CSCO/C=C/[S@@](C)=O

Energy above the relaxed shape: 0.307 eV

{"atoms": ["C", "S", "C", "O", "C", "C", "S", "C", "O", "H", "H", "H", "H", "H", "H", "H", "H", "H", "H"],
 "positions": [[0.936, -0.713, 2.965], [-0.431, -1.179, 1.885], [0.539, -1.933, 0.567], [1.449, -1.079, -0.119], [0.851, -0.216, -1.0], [-0.417, -0.094, -1.299], [-0.816, 1.131, -2.587], [-1.788, 2.223, -1.539], [0.459, 1.777, -2.882], [1.622, -0.105, 2.479], [0.518, -0.19, 3.827], [1.419, -1.686, 3.338], [-0.125, -2.441, -0.086], [1.201, -2.709, 0.996], [1.653, 0.39, -1.488], [-1.288, -0.585, -0.876], [-2.109, 3.034, -2.187], [-2.597, 1.677, -1.116], [-1.074, 2.605, -0.787]],
 "forces": [[-0.763, -2.675, 1.628], [0.115, 0.211, -0.254], [1.555, -0.407, 1.123], [-1.175, 0.162, -0.103], [2.746, 0.065, 0.099], [-1.952, 0.823, -0.774], [-0.43, -1.471, 0.601], [1.564, 0.652, -0.116], [0.771, 0.9, -0.383], [1.241, 1.028, -0.934], [0.01, -0.083, -0.157], [-0.476, 1.541, -0.491], [-0.748, -0.177, -0.816], [-0.343, 0.419, 0.003], [-1.109, -0.432, 0.291], [0.387, -0.098, 0.024], [-0.202, 0.009, 0.064], [-0.669, -0.315, 0.359], [-0.525, -0.152, -0.164]]}

# CC(=O)OCc1ccccc1

Energy above the relaxed shape: 0.684 eV

{"atoms": ["C", "C", "O", "O", "C", "C", "C", "C", "C", "C", "C", "H", "H", "H", "H", "H", "H", "H", "H", "H", "H"],
 "positions": [[-3.258, -1.224, -0.592], [-2.071, -1.113, 0.316], [-2.08, -0.631, 1.42], [-0.97, -1.619, -0.271], [0.254, -1.501, 0.486], [0.918, -0.179, 0.241], [0.701, 0.899, 1.099], [1.282, 2.225, 0.928], [2.128, 2.286, -0.261], [2.35, 1.215, -1.119], [1.748, -0.012, -0.867], [-4.153, -0.938, -0.052], [-3.347, -2.24, -0.971], [-3.114, -0.564, -1.445], [0.872, -2.318, 0.125], [0.03, -1.641, 1.54], [0.046, 0.771, 1.95], [1.129, 2.957, 1.517], [2.596, 3.241, -0.454], [2.994, 1.334, -1.979], [1.923, -0.847, -1.533]],
 "forces": [[0.013, -0.031, 0.002], [0.004, 0.038, 0.046], [-0.015, -0.027, -0.038], [0.006, -0.015, -0.01], [-0.055, 0.049, 0.054], [0.177, 0.423, -0.024], [0.294, 2.334, 0.732], [1.83, -8.674, -6.992], [-1.033, 1.062, 2.013], [-0.262, 0.001, 0.376], [0.018, -0.022, -0.029], [-0.01, 0.004, 0.005], [-0.001, 0.005, 0.003], [0.001, 0.014, -0.012], [0.014, 0.002, -0.007], [0.004, -0.003, 0.004], [-0.064, -0.224, -0.005], [-1.052, 5.026, 4.048], [0.138, -0.02, -0.203], [-0.005, 0.057, 0.038], [-0.006, 0.003, 0.002]]}